Calculated bonds broken and formed (gas phase, 298.15 K, bond dissociation enthalpies in kcal/mol, from a machine-learned potential, ±0.5 kcal/mol)

Nc1cscn1 + hydrogen fluoride, F → Fc1cscn1 + ammonia, N
Broken: C-N in Nc1cscn1 107.2, F-H in hydrogen fluoride, F 136.3
Formed: C-F in Fc1cscn1 127.1, N-H in ammonia, N 107.2
ΔH = 243.5 - 234.3 = 9.2 kcal/mol

Nc1nc(Br)cs1 + water, O → hydroxylamine, NO + Brc1cscn1
Broken: N-C in Nc1nc(Br)cs1 106.9, O-H in water, O 118.6
Formed: N-O in hydroxylamine, NO 63.6, C-H in Brc1cscn1 112.4
ΔH = 225.5 - 176.0 = 49.5 kcal/mol

Nc1nc(CO)cs1 + hydrogen peroxide, OO → Nc1nc(O)cs1 + OCO
Broken: C-C in Nc1nc(CO)cs1 103.1, O-O in hydrogen peroxide, OO 50.1
Formed: C-O in Nc1nc(O)cs1 115.2, C-O in OCO 98.7
ΔH = 153.2 - 213.9 = -60.7 kcal/mol